**Effects of one substituent (computed, gas phase, 298.15 K, ±1.9 kJ/mol)**

Bond dissociation enthalpy

{"substituent": "phenyl", "molecule": "CN(C)C1CCN(c2ccccc2)C1", "product": "CN(C)C1C[CH]N(c2ccccc2)C1 + [H]", "bond_dissociation_enthalpy_kj_per_mol": 373.7}
{"substituent": "acetyl", "molecule": "CC(=O)N1CCC(N(C)C)C1", "product": "CC(=O)N1[CH]CC(N(C)C)C1 + [H]", "bond_dissociation_enthalpy_kj_per_mol": 379.1}
{"substituent": "ethyl", "molecule": "CCN1CCC(N(C)C)C1", "product": "CCN1[CH]CC(N(C)C)C1 + [H]", "bond_dissociation_enthalpy_kj_per_mol": 380.3}
{"substituent": "carbamoyl", "molecule": "CN(C)C1CCN(C(N)=O)C1", "product": "CN(C)C1C[CH]N(C(N)=O)C1 + [H]", "bond_dissociation_enthalpy_kj_per_mol": 385.1}
{"substituent": "nitro", "molecule": "CN(C)C1CCN([N+](=O)[O-])C1", "product": "CN(C)C1C[CH]N([N+](=O)[O-])C1 + [H]", "bond_dissociation_enthalpy_kj_per_mol": 385.2}
{"substituent": "methoxycarbonyl", "molecule": "COC(=O)N1CCC(N(C)C)C1", "product": "COC(=O)N1[CH]CC(N(C)C)C1 + [H]", "bond_dissociation_enthalpy_kj_per_mol": 385.3}
{"substituent": "acetoxy", "molecule": "CC(=O)ON1CCC(N(C)C)C1", "product": "CC(=O)ON1[CH]CC(N(C)C)C1 + [H]", "bond_dissociation_enthalpy_kj_per_mol": 387.2}
{"substituent": "trifluoromethyl", "molecule": "CN(C)C1CCN(C(F)(F)F)C1", "product": "CN(C)C1C[CH]N(C(F)(F)F)C1 + [H]", "bond_dissociation_enthalpy_kj_per_mol": 391.3}

{"substituent": "fluoro", "molecule": "FN1CCOC(Br)C1", "product": "FN1C[CH]OC(Br)C1 + [H]", "bond_dissociation_enthalpy_kj_per_mol": 407.6}
{"substituent": "methylsulfonyl", "molecule": "CS(=O)(=O)N1CCOC(Br)C1", "product": "CS(=O)(=O)N1C[CH]OC(Br)C1 + [H]", "bond_dissociation_enthalpy_kj_per_mol": 408.6}
{"substituent": "ethyl", "molecule": "CCN1CCOC(Br)C1", "product": "CCN1C[CH]OC(Br)C1 + [H]", "bond_dissociation_enthalpy_kj_per_mol": 413.7}
{"substituent": "vinyl", "molecule": "C=CN1CCOC(Br)C1", "product": "C=CN1C[CH]OC(Br)C1 + [H]", "bond_dissociation_enthalpy_kj_per_mol": 414.9}
{"substituent": "carboxy", "molecule": "O=C(O)N1CCOC(Br)C1", "product": "O=C(O)N1C[CH]OC(Br)C1 + [H]", "bond_dissociation_enthalpy_kj_per_mol": 415.2}
{"substituent": "acetoxy", "molecule": "CC(=O)ON1CCOC(Br)C1", "product": "CC(=O)ON1C[CH]OC(Br)C1 + [H]", "bond_dissociation_enthalpy_kj_per_mol": 415.8}
{"substituent": "chloro", "molecule": "ClN1CCOC(Br)C1", "product": "ClN1C[CH]OC(Br)C1 + [H]", "bond_dissociation_enthalpy_kj_per_mol": 416.2}
{"substituent": "amino", "molecule": "NN1CCOC(Br)C1", "product": "NN1C[CH]OC(Br)C1 + [H]", "bond_dissociation_enthalpy_kj_per_mol": 418.2}

Deprotonation enthalpy

{"substituent": "nitro", "molecule": "CCCSC[N+](=O)[O-]", "product": "CCCS[CH-][N+](=O)[O-]", "deprotonation_enthalpy_kj_per_mol": 1446.1}
{"substituent": "formyl", "molecule": "CCCSCC=O", "product": "CCCS[CH-]C=O", "deprotonation_enthalpy_kj_per_mol": 1471.0}
{"substituent": "methylsulfonyl", "molecule": "CCCSCS(C)(=O)=O", "product": "CCCS[CH-]S(C)(=O)=O", "deprotonation_enthalpy_kj_per_mol": 1481.6}
{"substituent": "carboxy", "molecule": "CCCSCC(=O)O", "product": "CCCS[CH-]C(=O)O", "deprotonation_enthalpy_kj_per_mol": 1487.6}
{"substituent": "acetyl", "molecule": "CCCSCC(C)=O", "product": "CCCS[CH-]C(C)=O", "deprotonation_enthalpy_kj_per_mol": 1490.5}
{"substituent": "cyano", "molecule": "CCCSCC#N", "product": "CCCS[CH-]C#N", "deprotonation_enthalpy_kj_per_mol": 1492.6}
{"substituent": "methoxycarbonyl", "molecule": "CCCSCC(=O)OC", "product": "CCCS[CH-]C(=O)OC", "deprotonation_enthalpy_kj_per_mol": 1498.8}
{"substituent": "carbamoyl", "molecule": "CCCSCC(N)=O", "product": "CCCS[CH-]C(N)=O", "deprotonation_enthalpy_kj_per_mol": 1513.4}